# Computed geometry (gas phase, Å, at the energy minimum)

## C=C[C@@H]1CC[C@H]2[C@@H](CC[C@@H]2P(C)C)O1, C12H21OP

35
C=C[C@@H]1CC[C@H]2[C@@H](CC[C@@H]2P(C)C)O1 C12H21OP
C -2.843 -2.269 1.682
C -3.181 -1.262 0.879
C -2.740 -1.055 -0.547
C -1.543 -1.896 -0.991
C -0.218 -1.424 -0.384
C -0.090 0.064 -0.653
C -1.335 0.774 -0.139
C -1.031 2.238 -0.370
C 0.479 2.340 -0.054
C 1.021 0.879 0.011
P 2.676 0.764 -0.789
C 3.618 1.832 0.375
C 3.270 -0.864 -0.171
O -2.513 0.340 -0.783
H -2.164 -3.051 1.373
H -3.251 -2.340 2.680
H -3.866 -0.502 1.238
H -3.590 -1.292 -1.191
H -1.477 -1.818 -2.077
H -1.732 -2.945 -0.760
H -0.205 -1.598 0.695
H 0.604 -1.995 -0.817
H -0.054 0.232 -1.737
H -1.415 0.578 0.941
H -1.639 2.902 0.240
H -1.228 2.467 -1.418
H 0.662 2.855 0.888
H 0.993 2.907 -0.832
H 1.112 0.568 1.059
H 4.680 1.769 0.139
H 3.468 1.527 1.413
H 3.311 2.871 0.262
H 3.078 -0.990 0.896
H 2.798 -1.677 -0.718
H 4.345 -0.929 -0.343

Rotational constants (GHz): 1.127, 0.366, 0.316

## C=C[C@@H]1CC[C@@H]2[C@H](Cc3ccncn3)CCCC[C@H]21, C17H24N2

43
C=C[C@@H]1CC[C@@H]2[C@H](Cc3ccncn3)CCCC[C@H]21 C17H24N2
C 1.456 -3.849 -3.020
C 0.461 -3.189 -2.429
C 0.466 -2.720 -1.013
C -0.749 -3.219 -0.197
C -1.127 -2.060 0.751
C 0.010 -1.045 0.608
C -0.310 0.362 1.115
C -1.165 1.159 0.120
C -1.709 2.409 0.740
C -1.280 3.681 0.372
C -1.835 4.761 1.038
N -2.751 4.619 1.998
C -3.094 3.360 2.272
N -2.627 2.251 1.703
C 0.959 1.112 1.528
C 1.992 1.372 0.433
C 2.560 0.135 -0.269
C 1.652 -0.450 -1.351
C 0.397 -1.190 -0.867
H 2.358 -4.103 -2.477
H 1.396 -4.156 -4.054
H -0.432 -2.952 -3.001
H 1.393 -3.056 -0.537
H -0.504 -4.132 0.343
H -1.575 -3.461 -0.867
H -1.253 -2.382 1.784
H -2.069 -1.604 0.441
H 0.853 -1.418 1.202
H -0.919 0.251 2.018
H -2.012 0.548 -0.197
H -0.585 1.412 -0.769
H -0.539 3.819 -0.403
H -1.541 5.776 0.800
H -3.840 3.223 3.045
H 1.439 0.536 2.325
H 0.678 2.070 1.973
H 2.817 1.920 0.893
H 1.578 2.042 -0.327
H 3.499 0.420 -0.748
H 2.819 -0.627 0.471
H 1.362 0.370 -2.013
H 2.234 -1.134 -1.973
H -0.462 -0.860 -1.464

Rotational constants (GHz): 0.816, 0.195, 0.177

## C=C[C@@H]1CC[C@@H]2[C@H](S[C@@H](CCO)B(O)O)CN[C@H]3CCC[C@@]32CC1, C18H32BNO3S

56
C=C[C@@H]1CC[C@@H]2[C@H](S[C@@H](CCO)B(O)O)CN[C@H]3CCC[C@@]32CC1 C18H32BNO3S
C -5.481 -1.861 -1.314
C -4.480 -1.221 -1.916
C -3.078 -1.127 -1.387
C -2.725 0.357 -1.180
C -1.577 0.647 -0.201
C -0.526 -0.451 -0.139
C 0.517 -0.251 0.973
S 1.463 1.310 0.820
C 1.863 1.611 2.573
C 2.905 2.743 2.602
C 3.561 2.948 3.960
O 2.711 3.542 4.923
B 0.541 1.937 3.390
O -0.570 2.457 2.814
O 0.520 1.676 4.735
C 1.403 -1.504 1.112
N 1.764 -2.116 -0.185
C 1.584 -1.173 -1.268
C 2.117 -1.509 -2.647
C 1.358 -0.480 -3.530
C 0.263 0.158 -2.629
C 0.098 -0.864 -1.494
C -0.684 -2.088 -1.995
C -2.142 -1.828 -2.389
H -5.334 -2.370 -0.370
H -6.471 -1.893 -1.748
H -4.662 -0.721 -2.864
H -3.054 -1.651 -0.426
H -3.615 0.878 -0.821
H -2.502 0.786 -2.159
H -1.113 1.600 -0.463
H -1.990 0.767 0.805
H -1.047 -1.348 0.214
H -0.037 -0.145 1.909
H 2.341 0.708 2.964
H 2.452 3.685 2.285
H 3.691 2.504 1.880
H 4.401 3.630 3.844
H 3.957 1.994 4.326
H 2.055 2.890 5.187
H -0.447 2.530 1.859
H -0.320 1.926 5.130
H 2.291 -1.246 1.696
H 0.836 -2.236 1.694
H 2.722 -2.434 -0.151
H 2.049 -0.209 -1.020
H 3.198 -1.385 -2.708
H 1.885 -2.536 -2.925
H 0.907 -0.971 -4.391
H 2.032 0.282 -3.918
H 0.611 1.112 -2.226
H -0.650 0.353 -3.185
H -0.638 -2.856 -1.220
H -0.199 -2.517 -2.874
H -2.169 -1.244 -3.315
H -2.586 -2.795 -2.637

Rotational constants (GHz): 0.354, 0.129, 0.106

## C=C[C@@H]1CC[C@@H]2[C@@H]3CCCC[C@H]3C[C@@H]21, C14H22

36
C=C[C@@H]1CC[C@@H]2[C@@H]3CCCC[C@H]3C[C@@H]21 C14H22
C -3.007 -2.290 1.914
C -3.133 -1.213 1.139
C -2.370 -0.944 -0.118
C -1.278 -1.939 -0.494
C -0.533 -1.229 -1.629
C -0.650 0.291 -1.349
C 0.623 0.970 -0.839
C 1.941 0.776 -1.569
C 3.047 1.520 -0.818
C 3.127 1.094 0.649
C 1.788 1.266 1.367
C 0.703 0.516 0.614
C -0.738 0.676 1.096
C -1.632 0.407 -0.144
H -2.310 -3.083 1.678
H -3.606 -2.408 2.805
H -3.853 -0.451 1.423
H -3.093 -0.917 -0.943
H -0.618 -2.096 0.363
H -1.671 -2.912 -0.787
H 0.502 -1.560 -1.712
H -1.015 -1.462 -2.580
H -1.034 0.802 -2.232
H 0.417 2.050 -0.819
H 1.874 1.133 -2.600
H 2.192 -0.287 -1.612
H 2.848 2.595 -0.866
H 4.010 1.356 -1.305
H 3.421 0.041 0.698
H 3.906 1.662 1.159
H 1.524 2.328 1.404
H 1.862 0.918 2.400
H 0.967 -0.550 0.615
H -0.983 0.016 1.929
H -0.885 1.702 1.443
H -2.342 1.224 -0.278

Rotational constants (GHz): 1.441, 0.448, 0.395

## C=C[C@@H]1CC[C@@H]2[C@@H]3CCCC[C@H]3C[C@H]21, C14H22

36
C=C[C@@H]1CC[C@@H]2[C@@H]3CCCC[C@H]3C[C@H]21 C14H22
C 3.714 2.808 0.809
C 3.211 1.714 0.238
C 2.250 0.776 0.887
C 2.767 -0.704 0.924
C 1.553 -1.635 0.621
C 0.383 -0.677 0.782
C -1.058 -0.797 0.253
C -1.538 -1.966 -0.589
C -3.034 -1.755 -0.860
C -3.362 -0.384 -1.463
C -2.753 0.790 -0.682
C -1.270 0.515 -0.534
C -0.284 1.515 0.094
C 0.932 0.596 0.149
H 3.446 3.083 1.820
H 4.401 3.455 0.283
H 3.501 1.465 -0.779
H 2.049 1.122 1.906
H 3.206 -0.925 1.897
H 3.558 -0.839 0.185
H 1.519 -2.493 1.291
H 1.604 -2.013 -0.402
H 0.308 -0.466 1.856
H -1.724 -0.758 1.124
H -0.983 -2.008 -1.531
H -1.385 -2.919 -0.079
H -3.565 -1.857 0.092
H -3.418 -2.539 -1.515
H -2.974 -0.345 -2.485
H -4.445 -0.272 -1.536
H -3.219 0.875 0.305
H -2.941 1.725 -1.213
H -0.889 0.335 -1.548
H -0.599 1.809 1.100
H -0.149 2.414 -0.507
H 1.191 0.356 -0.893

Rotational constants (GHz): 1.507, 0.401, 0.334

## C=C[C@@H]1CC[C@H]2[C@@]3(SC1)[C@H](N)CC(C)(C)[C@@]23OC, C15H25NOS

43
C=C[C@@H]1CC[C@H]2[C@@]3(SC1)[C@H](N)CC(C)(C)[C@@]23OC C15H25NOS
C 3.454 -4.076 0.028
C 2.822 -3.188 -0.738
C 1.905 -2.114 -0.222
C 0.520 -2.288 -0.898
C -0.699 -1.798 -0.093
C -0.298 -0.574 0.688
C 0.357 0.629 0.046
S 2.095 0.730 0.394
C 2.599 -0.763 -0.519
C -0.111 1.078 -1.332
N 0.364 2.447 -1.547
C -1.644 1.064 -1.265
C -2.042 1.309 0.203
C -2.270 2.799 0.456
C -3.301 0.543 0.601
C -0.841 0.788 0.991
O -0.755 1.179 2.322
C 0.081 2.302 2.573
H 3.335 -4.073 1.104
H 4.103 -4.826 -0.399
H 2.963 -3.217 -1.815
H 1.817 -2.243 0.859
H 0.383 -3.346 -1.127
H 0.552 -1.769 -1.860
H -1.536 -1.639 -0.769
H -1.010 -2.572 0.611
H 0.301 -0.854 1.546
H 2.529 -0.560 -1.591
H 3.660 -0.853 -0.280
H 0.245 0.391 -2.110
H 0.147 2.741 -2.491
H 1.372 2.474 -1.444
H -2.061 1.832 -1.918
H -2.027 0.105 -1.612
H -3.150 3.123 -0.101
H -2.452 2.989 1.513
H -1.420 3.389 0.119
H -4.157 0.889 0.020
H -3.520 0.705 1.657
H -3.185 -0.528 0.438
H 1.125 1.992 2.640
H -0.016 3.061 1.798
H -0.234 2.717 3.527

Rotational constants (GHz): 0.681, 0.276, 0.260